Tautomers, calculated (isolated molecules, 298.15 K, ±2 kJ/mol)

| tautomer A | tautomer B | ΔH (A to B) (kJ/mol) | ΔG (A to B) (kJ/mol) | B at equilibrium (%) |
| --- | --- | --- | --- | --- |
| CC(=O)Nc1cnc(CN)cn1 | C=C(O)Nc1cnc(CN)cn1 | 91 | 94 | <1 |
| CC(=O)Nc1cnc(CN)cn1 | CC(O)=Nc1cnc(CN)cn1 | 28 | 31 | <1 |
| CC(=O)Nc1cnc(CN)cn1 | C=C(O)N=c1cnc(CN)c[nH]1 | 141 | 145 | <1 |
| CC(=O)Nc1cnc(CN)cn1 | CC(=O)N=c1cnc(CN)c[nH]1 | 37 | 39 | <1 |